Calculated positions (nm), relaxed molecules. Atoms in no particular order

{"atoms": ["C", "H", "H", "C", "H", "C", "H", "F", "C", "Si", "H", "H", "H", "C", "H", "C", "F", "O", "H", "C", "F", "O", "H", "H", "H", "C", "H"],
 "positions": [[-0.0762, -0.282, 0.2859], [0.0837, 0.3212, 0.075], [-0.0844, -0.2227, 0.0412], [0.092, -0.0424, -0.094], [-0.2178, 0.0566, -0.0854], [0.0141, -0.1087, -0.202], [-0.0359, 0.1767, -0.3078], [-0.1525, -0.3725, 0.2243], [0.0068, -0.1922, 0.0897], [0.0167, 0.1331, -0.0688], [0.1145, 0.1679, 0.1559], [-0.0125, 0.3268, -0.2189], [0.045, -0.0809, -0.3044], [0.0985, -0.1107, 0.0386], [0.1851, -0.0892, 0.1], [-0.1592, 0.1127, -0.0125], [-0.036, -0.3323, 0.401], [0.0327, -0.2491, 0.2145], [-0.1644, 0.0597, 0.0827], [0.12, 0.2194, 0.06], [-0.1541, -0.1762, 0.3107], [-0.0797, -0.1836, -0.1854], [-0.2062, 0.2103, 0.0008], [0.2247, 0.2254, 0.0303], [0.1272, 0.2316, -0.2681], [0.0248, 0.225, -0.2311], [0.1929, -0.0238, -0.132]]}

Bonds of each atom but hydrogen, with their lengths:
C1: F8 0.1334, F17 0.1319, O18 0.1343, F21 0.1337
C4: C6 0.1488, Si10 0.1926, C14 0.1493, H27 0.1094
C6: C4 0.1488, H13 0.1105, O22 0.1212
F8: C1 0.1334
C9: H3 0.1077, C14 0.1329, O18 0.1396
Si10: C4 0.1926, C16 0.1858, C20 0.1863, C26 0.1867
C14: C4 0.1493, C9 0.1329, H15 0.1083
C16: H5 0.1091, Si10 0.1858, H19 0.1091, H23 0.1091
F17: C1 0.1319
O18: C1 0.1343, C9 0.1396
C20: H2 0.1091, Si10 0.1863, H11 0.1090, H24 0.1090
F21: C1 0.1337
O22: C6 0.1212
C26: H7 0.1091, Si10 0.1867, H12 0.1091, H25 0.1091

Double bonds: C6=O22, C9=C14

SMILES: C[Si](C)(C)[C@H](C=O)/C=C/OC(F)(F)F

Atoms in the order of the SMILES: C16, Si10, C20, C26, C4, C6, O22, C14, C9, O18, C1, F21, F8, F17

{"atoms": ["O", "C", "H", "S", "H", "C", "H", "N", "H", "H", "C", "H", "C", "C", "H", "H", "C", "C", "H", "C", "C", "H", "C", "H", "O", "C"],
 "positions": [[0.2974, -0.1897, 0.4072], [-0.0557, 0.0287, -0.0793], [-0.2117, -0.1147, -0.0195], [-0.1307, 0.1814, -0.0107], [0.0787, -0.1187, 0.3443], [0.1045, -0.0961, 0.2421], [0.3761, -0.1048, 0.0386], [0.334, -0.1679, 0.2926], [-0.2666, -0.1935, -0.2442], [0.2072, -0.0174, -0.1223], [0.0469, -0.0194, 0.0201], [-0.3366, 0.3772, -0.2487], [0.1787, -0.0395, -0.0204], [0.2345, -0.1157, 0.1982], [-0.1403, -0.079, -0.316], [-0.091, -0.0314, 0.1846], [-0.1908, -0.118, -0.2286], [-0.2359, 0.2266, -0.1432], [-0.2181, 0.4358, -0.1189], [-0.2643, 0.3537, -0.1719], [0.2737, -0.0881, 0.0683], [-0.2822, 0.1446, -0.1966], [-0.16, -0.0753, -0.1062], [-0.0057, 0.0554, -0.1724], [0.4474, -0.1866, 0.251], [0.0107, -0.0478, 0.1521]]}

Bonds of each atom but hydrogen, with their lengths:
O1: N8 0.1223
C2: S4 0.1834, C11 0.1507, C23 0.1497, H24 0.1090
S4: C2 0.1834, C18 0.1751
C6: H5 0.1078, C14 0.1386, C26 0.1387
N8: O1 0.1223, C14 0.1468, O25 0.1222
C11: C2 0.1507, C13 0.1393, C26 0.1398
C13: H10 0.1081, C11 0.1393, C21 0.1388
C14: C6 0.1386, N8 0.1468, C21 0.1385
C17: H9 0.1081, H15 0.1082, C23 0.1332
C18: S4 0.1751, C20 0.1334, H22 0.1083
C20: H12 0.1081, C18 0.1334, H19 0.1081
C21: H7 0.1079, C13 0.1388, C14 0.1385
C23: C2 0.1497, H3 0.1084, C17 0.1332
O25: N8 0.1222
C26: C6 0.1387, C11 0.1398, H16 0.1080

Double bonds: N8=O25, C17=C23, C18=C20
Aromatic bonds: C6:C14, C6:C26, C11:C13, C11:C26, C13:C21, C14:C21

SMILES: C=CS[C@H](C=C)c1ccc([N+](=O)[O-])cc1

Atoms in the order of the SMILES: C20, C18, S4, C2, C23, C17, C11, C13, C21, C14, N8, O25, O1, C6, C26